Geometry and vibrations, computed (gas phase, Å, at the energy minimum)

C[Si](C)(C)/C(=C\c1ccc(Cl)cc1)C1CC1, C14H19ClSi:

35
C14H19ClSi
Si -1.2740 -0.6895 0.5134
H 0.8446 1.6020 -1.7844
H -0.1687 -2.5279 -0.7212
H 2.3494 -0.5996 -2.5338
C -1.6909 1.6187 -1.1165
H -3.2304 2.9614 -0.2115
H -3.0816 -1.3448 -1.0645
C -1.3095 -0.1376 2.3012
C 1.8029 0.0711 -0.5688
C 2.1551 0.0366 0.7808
H -1.7866 -0.8993 2.9209
H 3.5162 -0.7273 2.2672
C 3.6879 -1.3750 -1.0576
C -2.1741 2.7393 -0.2295
C 3.2472 -0.7019 1.2215
H 0.6712 -2.2440 0.8005
H 4.2910 -1.9275 -1.7627
H -0.3087 0.0318 2.6978
C -0.6329 0.6886 -0.6099
H -0.8756 -3.0940 0.7919
H -3.6678 -0.1451 0.0902
C -1.3960 3.0434 -1.4823
C 2.5988 -0.6262 -1.4813
H -0.3849 3.4002 -1.3576
H -1.9291 3.4710 -2.3176
H -3.4636 -1.8247 0.5874
Cl 5.3596 -2.3381 0.8325
H 1.5712 0.6033 1.4925
C -0.3106 -2.2804 0.3320
H -1.8783 0.7867 2.4128
C 0.6343 0.8452 -1.0316
H -1.6576 2.8759 0.7097
C 4.0004 -1.4092 0.2960
H -2.4728 1.1436 -1.6956
C -3.0358 -1.0264 -0.0217

Frequencies (harmonic, cm-1): 22, 38, 49, 62, 72, 114, 137, 143, 150, 157, 180, 199, 207, 215, 229, 248, 269, 310, 350, 380, 410, 427, 481, 506, 547, 591, 641, 659, 679, 696, 700, 701, 731, 769, 773, 793, 827, 831, 841, 843, 859, 864, 869, 896, 902, 945, 968, 984, 1035, 1046, 1050, 1080, 1118, 1119, 1137, 1140, 1194, 1203, 1229, 1246, 1284, 1287, 1294, 1297, 1320, 1341, 1395, 1426, 1457, 1460, 1462, 1468, 1470, 1472, 1478, 1510, 1526, 1608, 1637, 1658, 3026, 3027, 3028, 3103, 3106, 3107, 3109, 3116, 3118, 3130, 3138, 3148, 3151, 3182, 3193, 3211, 3212, 3227, 3241
Zero-point energy: 180.5 kcal/mol
Entropy at 298.15 K (vibrations below 60 cm^-1 counted as 60): 582.3 J/(mol K)
Rotational constants (GHz): 0.808, 0.218, 0.195

C[C@@H]1C[C@H](Br)OC1=O, C5H7BrO2:

15
C5H7BrO2
C 0.7439 -0.9254 0.8915
O 1.0674 0.2549 1.5241
H -1.7051 0.6416 1.0588
C -0.4199 -0.6990 -0.0541
Br 1.4096 2.3623 -0.2414
H -1.1678 -1.4568 0.1720
C -0.9017 0.6993 0.3242
H 0.0951 2.0081 1.8108
C 0.3129 1.3146 1.0095
O 1.3388 -1.9320 1.1147
H -1.2425 1.2915 -0.5190
H -0.8118 -0.7278 -2.1730
C 0.0358 -0.8588 -1.5029
H 0.7928 -0.1201 -1.7591
H 0.4525 -1.8521 -1.6560

Frequencies (harmonic, cm-1): 76, 96, 218, 244, 266, 303, 355, 504, 599, 664, 715, 766, 800, 876, 948, 985, 1037, 1090, 1115, 1125, 1173, 1234, 1249, 1308, 1340, 1348, 1375, 1417, 1491, 1508, 1512, 1870, 3051, 3068, 3096, 3133, 3141, 3147, 3169
Zero-point energy: 73.5 kcal/mol
Entropy at 298.15 K (vibrations below 60 cm^-1 counted as 60): 374.3 J/(mol K)
Rotational constants (GHz): 2.501, 0.930, 0.850

CC(C)CNS(C)(=O)=O, C5H13NO2S:

22
C5H13NO2S
H 2.2350 1.9518 0.0505
H 2.1211 -1.6594 -1.0526
H -2.8971 1.6168 -0.4899
C 1.8390 -1.4883 -0.0112
H -4.0006 1.0593 0.7953
H -3.8036 0.0860 -0.6937
H 1.0905 0.0880 1.2358
O -2.5289 -1.3705 1.2772
H -0.0732 1.3461 -0.5366
H -0.8997 -1.4991 -0.5136
H 2.7044 -1.7164 0.6097
H 1.0574 -2.2007 0.2547
H 3.3999 0.7103 0.5099
H 2.8460 0.8187 -1.1585
C 1.3965 -0.0461 0.1969
C 2.5335 0.9170 -0.1166
C -3.3137 0.7483 0.0124
C 0.1973 0.3006 -0.6799
N -1.0025 -0.4985 -0.4370
S -2.0045 -0.1301 0.7992
H 0.4627 0.1732 -1.7324
O -1.3595 0.7929 1.6804

Frequencies (harmonic, cm-1): 36, 50, 85, 189, 226, 234, 239, 278, 297, 335, 352, 384, 411, 452, 506, 542, 593, 751, 827, 852, 932, 940, 965, 982, 987, 994, 1111, 1160, 1180, 1184, 1206, 1279, 1337, 1363, 1378, 1388, 1402, 1411, 1425, 1454, 1464, 1471, 1486, 1495, 1504, 1512, 1521, 3024, 3027, 3036, 3065, 3066, 3096, 3100, 3107, 3113, 3118, 3169, 3182, 3596
Zero-point energy: 118.5 kcal/mol
Entropy at 298.15 K (vibrations below 60 cm^-1 counted as 60): 429.6 J/(mol K)
Rotational constants (GHz): 2.801, 0.786, 0.737

CC(C)[C@@H]1[C@@H](S(N)(=O)=O)[C@@H](B(O)O)CC[C@H]1F, C9H19BFNO4S:

36
C9H19BFNO4S
O 2.7240 -0.5077 2.6263
H -2.9410 0.0566 0.7594
H -3.5128 -0.1608 -0.8881
C -1.7068 1.0173 -0.7856
N 1.5934 -2.5778 0.2724
B 1.4603 -0.0124 2.5280
H -0.1124 0.5339 3.5692
H 2.1502 -3.0619 0.9586
H -2.7781 2.3960 -2.0493
O -0.8786 -2.9902 0.0594
H -1.0739 -0.4287 1.2274
H 2.9500 -0.6922 3.5411
C 2.0278 0.6045 0.0623
H -3.7163 1.3936 -0.0785
C 1.4773 1.0590 -1.2833
C -3.0406 0.5485 -0.2067
O 0.1746 -2.4240 2.2435
H -1.2594 -1.0237 -1.2569
H 2.2770 1.1615 -2.0172
C -0.7108 -0.1647 -0.8619
H -1.2886 1.7813 -0.1227
H 2.7240 1.3506 0.4465
H 0.9988 2.0384 -1.1865
S 0.0932 -2.2680 0.8193
C 0.4463 0.0910 -1.8153
H 2.5914 -0.3165 -0.0628
H -1.1018 2.1935 -2.5349
H 1.6302 -2.9356 -0.6686
C -1.9713 1.6696 -2.1413
O 0.7893 0.2402 3.6908
H 0.4204 1.3658 1.2305
H -2.2807 0.9226 -2.8749
H 0.0710 0.4092 -2.7848
C -0.2171 -0.5192 0.5545
C 0.9088 0.3915 1.0875
F 1.0821 -1.1412 -2.0575

Frequencies (harmonic, cm-1): 38, 48, 69, 78, 100, 121, 140, 159, 193, 195, 212, 227, 244, 259, 276, 286, 331, 336, 353, 382, 405, 421, 446, 457, 466, 479, 490, 501, 515, 571, 581, 628, 678, 703, 732, 814, 854, 874, 905, 922, 929, 936, 972, 976, 984, 1007, 1010, 1043, 1061, 1072, 1087, 1109, 1115, 1150, 1171, 1181, 1196, 1206, 1215, 1237, 1286, 1302, 1320, 1340, 1350, 1363, 1369, 1381, 1388, 1393, 1406, 1410, 1413, 1418, 1428, 1430, 1480, 1494, 1498, 1504, 1514, 1523, 1575, 2974, 3020, 3029, 3031, 3036, 3052, 3055, 3064, 3087, 3104, 3107, 3111, 3119, 3120, 3133, 3558, 3687, 3848, 3902
Zero-point energy: 188.4 kcal/mol
Entropy at 298.15 K (vibrations below 60 cm^-1 counted as 60): 567.6 J/(mol K)
Rotational constants (GHz): 0.562, 0.355, 0.341

CC(C)[C@@H]1[C@H](S(N)(=O)=O)[C@@H](B(O)O)CC[C@@H]1F, C9H19BFNO4S:

36
C9H19BFNO4S
C -0.8379 1.4568 1.5624
C 0.3193 -3.3677 0.4430
H 2.2832 2.9199 0.8082
B 0.5806 2.7287 -0.1306
C -0.4213 0.3327 -0.5941
C -1.6876 -0.8577 1.0662
H -1.7193 1.9695 1.1666
H -1.3687 0.9213 -3.4474
O 1.6681 3.4327 0.2847
C 0.1915 1.3005 0.4244
N -0.5112 1.3648 -3.1517
H 0.0307 4.2564 -1.1801
C -0.6284 -1.0861 -0.0234
H 2.2293 -0.5614 -0.2003
O 1.6455 1.0689 -2.0272
H -0.4352 2.0915 2.3531
H -2.5983 -0.4826 0.5896
H -1.4196 0.7092 -0.8398
H 2.7099 -2.1706 0.3189
C -1.2466 0.1078 2.1486
C 1.9296 -1.6069 -0.1933
H -1.0857 -1.6871 -0.8129
S 0.4001 0.3873 -2.2114
H 1.8955 -1.9464 -1.2263
H 0.2158 -3.6698 -0.6007
H 1.0878 0.8314 0.8390
O 0.3271 -0.9050 -2.8141
H -0.4105 -0.3304 2.6947
H 1.1550 -3.9240 0.8678
H -2.0650 0.2302 2.8580
F -2.0431 -2.0577 1.6758
H -0.6455 2.2765 -2.7298
C 0.6000 -1.8652 0.5131
H 0.7327 -1.5984 1.5645
H -0.5858 -3.6451 0.9742
O -0.2923 3.3759 -0.9698

Frequencies (harmonic, cm-1): 36, 66, 71, 93, 112, 149, 161, 177, 191, 212, 232, 248, 256, 282, 286, 292, 312, 329, 357, 381, 406, 446, 467, 476, 488, 504, 506, 532, 575, 602, 607, 659, 676, 702, 762, 810, 839, 864, 882, 931, 934, 937, 953, 978, 1002, 1012, 1049, 1058, 1065, 1091, 1096, 1117, 1125, 1141, 1175, 1192, 1198, 1217, 1230, 1250, 1282, 1293, 1319, 1333, 1343, 1352, 1362, 1370, 1387, 1396, 1400, 1406, 1412, 1423, 1436, 1441, 1497, 1501, 1504, 1506, 1520, 1530, 1597, 3019, 3025, 3027, 3034, 3038, 3046, 3049, 3056, 3059, 3080, 3103, 3106, 3120, 3143, 3156, 3499, 3630, 3833, 3896
Zero-point energy: 189.2 kcal/mol
Entropy at 298.15 K (vibrations below 60 cm^-1 counted as 60): 555.0 J/(mol K)
Rotational constants (GHz): 0.568, 0.374, 0.292